# Bond lengths and angles (calculated, gas phase, atoms numbered as in the SMILES, hydrogens last)

## CC(C)c1ncc(OC[C@@H]2CCCOC2)c2nccnc12

bond,length (Å)
C1-C2,1.529
C2-C3,1.528
C2-C4,1.511
C4:N5,1.313
N5:C6,1.361
C6:C7,1.373
C7-O8,1.346
O8-C9,1.424
C9-C10,1.513
C10-C11,1.526
C11-C12,1.525
C12-C13,1.518
C13-O14,1.417
O14-C15,1.416
C7:C16,1.424
C16:N17,1.359
N17:C18,1.311
C18:C19,1.415
C19:N20,1.311
N20:C21,1.361
C21:C4,1.434
C15-C10,1.525
C21:C16,1.411
C1-H22,1.088
C1-H23,1.090
C1-H24,1.090
C2-H25,1.091
C3-H26,1.090
C3-H27,1.090
C3-H28,1.088
C6-H29,1.080
C9-H30,1.095
C9-H31,1.095
C10-H32,1.095
C11-H33,1.092
C11-H34,1.093
C12-H35,1.091
C12-H36,1.092
C13-H37,1.088
C13-H38,1.098
C15-H39,1.090
C15-H40,1.096
C18-H41,1.083
C19-H42,1.083

angle,value (degrees)
C1-C2-C3,111.3
C1-C2-C4,112.4
C3-C2-C4,112.6
C2-C4-N5,116.6
C2-C4-C21,123.1
N5-C4-C21,120.3
C4-N5-C6,120.6
N5-C6-C7,123.6
C6-C7-O8,126.0
C6-C7-C16,117.7
O8-C7-C16,116.3
C7-O8-C9,117.0
O8-C9-C10,108.0
C9-C10-C11,112.6

## O/N=C(/N=N/[C@@H]1CCCN1)[C@@H]1CCCN1

bond,length (Å)
O1-N2,1.403
N2=C3,1.276
C3-N4,1.426
N4=N5,1.243
N5-C6,1.477
C6-C7,1.539
C7-C8,1.539
C8-C9,1.523
C9-N10,1.464
C3-C11,1.494
C11-C12,1.545
C12-C13,1.542
C13-C14,1.545
C14-N15,1.466
N10-C6,1.445
N15-C11,1.463
O1-H16,0.959
C6-H17,1.091
C7-H18,1.089
C7-H19,1.087
C8-H20,1.088
C8-H21,1.087
C9-H22,1.095
C9-H23,1.088
N10-H24,1.011
C11-H25,1.090
C12-H26,1.088
C12-H27,1.090
C13-H28,1.089
C13-H29,1.088
C14-H30,1.087
C14-H31,1.091
N15-H32,1.015

angle,value (degrees)
O1-N2-C3,110.8
N2-C3-N4,116.9
N2-C3-C11,126.9
N4-C3-C11,115.8
C3-N4-N5,114.2
N4-N5-C6,112.2
N5-C6-C7,107.9
N5-C6-N10,109.7
C7-C6-N10,104.6
C6-C7-C8,105.0
C7-C8-C9,103.4
C8-C9-N10,101.4
C9-N10-C6,106.8
C3-C11-C12,113.4

## O/N=C(/N=N/[C@@H]1CCCN1)[C@H]1CCCN1

bond,length (Å)
O1-N2,1.395
N2=C3,1.283
C3-N4,1.426
N4=N5,1.246
N5-C6,1.474
C6-C7,1.539
C7-C8,1.536
C8-C9,1.522
C9-N10,1.461
C3-C11,1.505
C11-C12,1.551
C12-C13,1.533
C13-C14,1.520
C14-N15,1.462
N10-C6,1.449
N15-C11,1.472
O1-H16,0.960
C6-H17,1.090
C7-H18,1.087
C7-H19,1.090
C8-H20,1.088
C8-H21,1.089
C9-H22,1.088
C9-H23,1.097
N10-H24,1.012
C11-H25,1.090
C12-H26,1.089
C12-H27,1.086
C13-H28,1.088
C13-H29,1.088
C14-H30,1.099
C14-H31,1.089
N15-H32,1.011

angle,value (degrees)
O1-N2-C3,112.3
N2-C3-N4,110.5
N2-C3-C11,126.2
N4-C3-C11,123.3
C3-N4-N5,113.3
N4-N5-C6,111.7
N5-C6-C7,108.9
N5-C6-N10,109.3
C7-C6-N10,104.8
C6-C7-C8,105.0
C7-C8-C9,102.8
C8-C9-N10,101.4
C9-N10-C6,107.4
C3-C11-C12,115.0

## O/N=C(\N=N/[C@@H]1CCCN1)[C@@H]1CCCN1

bond,length (Å)
O1-N2,1.410
N2=C3,1.275
C3-N4,1.431
N4=N5,1.239
N5-C6,1.485
C6-C7,1.535
C7-C8,1.540
C8-C9,1.525
C9-N10,1.463
C3-C11,1.510
C11-C12,1.526
C12-C13,1.526
C13-C14,1.535
C14-N15,1.483
N10-C6,1.443
N15-C11,1.474
O1-H16,0.959
C6-H17,1.090
C7-H18,1.089
C7-H19,1.087
C8-H20,1.088
C8-H21,1.089
C9-H22,1.088
C9-H23,1.094
N10-H24,1.012
C11-H25,1.091
C12-H26,1.086
C12-H27,1.091
C13-H28,1.088
C13-H29,1.089
C14-H30,1.091
C14-H31,1.090
N15-H32,1.008

angle,value (degrees)
O1-N2-C3,110.6
N2-C3-N4,124.3
N2-C3-C11,121.2
N4-C3-C11,113.9
C3-N4-N5,122.2
N4-N5-C6,119.6
N5-C6-C7,107.7
N5-C6-N10,108.9
C7-C6-N10,104.8
C6-C7-C8,104.9
C7-C8-C9,103.7
C8-C9-N10,101.5
C9-N10-C6,106.8
C3-C11-C12,113.3

## O=C(O)[C@@H]1CCN(Cl)C1

bond,length (Å)
O1=C2,1.203
C2-O3,1.350
C2-C4,1.502
C4-C5,1.537
C5-C6,1.534
C6-N7,1.474
N7-Cl8,1.763
N7-C9,1.467
C9-C4,1.553
O3-H10,0.966
C4-H11,1.087
C5-H12,1.087
C5-H13,1.087
C6-H14,1.085
C6-H15,1.091
C9-H16,1.084
C9-H17,1.092

angle,value (degrees)
O1-C2-O3,122.5
O1-C2-C4,126.4
O3-C2-C4,111.1
C2-C4-C5,113.9
C2-C4-C9,109.4
C5-C4-C9,104.1
C4-C5-C6,104.2
C5-C6-N7,107.0
C6-N7-Cl8,107.6
C6-N7-C9,102.5
Cl8-N7-C9,107.4
N7-C9-C4,106.7

## COc1ccc([C@@H](O)Cl)cc1

bond,length (Å)
C1-O2,1.415
O2-C3,1.357
C3:C4,1.392
C4:C5,1.393
C5:C6,1.386
C6-C7,1.492
C7-O8,1.383
C7-Cl9,1.832
C6:C10,1.395
C10:C11,1.382
C11:C3,1.397
C1-H12,1.091
C1-H13,1.091
C1-H14,1.084
C4-H15,1.079
C5-H16,1.080
C7-H17,1.088
O8-H18,0.960
C10-H19,1.083
C11-H20,1.080

angle,value (degrees)
C1-O2-C3,117.0
O2-C3-C4,124.4
O2-C3-C11,115.6
C4-C3-C11,119.9
C3-C4-C5,119.6
C4-C5-C6,120.7
C5-C6-C7,121.3
C5-C6-C10,119.2
C7-C6-C10,119.5
C6-C7-O8,110.5
C6-C7-Cl9,109.9
O8-C7-Cl9,109.6
C6-C10-C11,120.7
C10-C11-C3,119.8